Reaction enthalpies from bond strengths (calculated, gas phase, 298.15 K, bond dissociation enthalpies in kcal/mol, ±0.6 kcal/mol):

C=Cc1cccc(NCF)c1 + [H][H] -> C=C + FCNc1ccccc1: ΔH -3.0 kcal/mol
  broken: C-C in C=Cc1cccc(NCF)c1 115.9, H-H in [H][H] 104.1
  formed: C-H in C=C 110.5, C-H in FCNc1ccccc1 112.5

C=Cc1cccc(NCN(C)C)c1 + Cl -> C=Cc1cccc(NCCl)c1 + CNC: ΔH 3.7 kcal/mol
  broken: C-N in C=Cc1cccc(NCN(C)C)c1 73.2, Cl-H in Cl 103.0
  formed: C-Cl in C=Cc1cccc(NCCl)c1 78.7, N-H in CNC 93.8